**Calculated conformers (isolated molecules, atoms numbered as in the SMILES, hydrogens last, machine-learned potential, ±0.004 eV)**

C=C[C@@H](OC)[C@H]1CCO[C@@H](N)N1

| conformer | shape | energy above the lowest (eV) |
| --- | --- | --- |
| 1 | C1-C2-C3-O4 120°; C2-C3-O4-C5 -74°; C2-C3-C6-C7 60°; O9-C10-N11-H26 59°; C3 on C6 equatorial; N11 on C10 equatorial | 0.000 |
| 2 | C1-C2-C3-O4 120°; C2-C3-O4-C5 -70°; C2-C3-C6-C7 172°; O9-C10-N11-H26 -173°; C3 on C6 equatorial; N11 on C10 equatorial | 0.091 |
| 3 | C1-C2-C3-O4 -8°; C2-C3-O4-C5 -82°; C2-C3-C6-C7 -60°; O9-C10-N11-H26 58°; C3 on C6 equatorial; N11 on C10 equatorial | 0.113 |
| 4 | C1-C2-C3-O4 121°; C2-C3-O4-C5 -70°; C2-C3-C6-C7 -61°; O9-C10-N11-H26 58°; C3 on C6 equatorial; N11 on C10 equatorial | 0.128 |
| 5 | C1-C2-C3-O4 132°; C2-C3-O4-C5 -69°; C2-C3-C6-C7 -176°; O9-C10-N11-H26 59°; C3 on C6 equatorial; N11 on C10 equatorial | 0.167 |

C=C[C@@H](OC)[C@H]1CCO[C@H](N)N1

| conformer | shape | energy above the lowest (eV) |
| --- | --- | --- |
| 1 | C1-C2-C3-O4 133°; C2-C3-O4-C5 -70°; C2-C3-C6-C7 -62°; O9-C10-N11-H26 61°; C3 on C6 equatorial; N11 on C10 axial | 0.000 |
| 2 | C1-C2-C3-O4 121°; C2-C3-O4-C5 -74°; C2-C3-C6-C7 62°; O9-C10-N11-H26 63°; C3 on C6 equatorial; N11 on C10 axial | 0.065 |
| 3 | C1-C2-C3-O4 120°; C2-C3-O4-C5 -73°; C2-C3-C6-C7 58°; O9-C10-N11-H26 -55° | 0.138 |
| 4 | C1-C2-C3-O4 118°; C2-C3-O4-C5 -70°; C2-C3-C6-C7 172°; O9-C10-N11-H26 177°; C3 on C6 equatorial; N11 on C10 axial | 0.149 |
| 5 | C1-C2-C3-O4 -15°; C2-C3-O4-C5 -80°; C2-C3-C6-C7 56°; O9-C10-N11-H26 63° | 0.164 |

C=C[C@@H](OC)[P@@](C)N1CCc2occc2C1

| conformer | shape | energy above the lowest (eV) |
| --- | --- | --- |
| 1 | C1-C2-C3-O4 -13°; C2-C3-O4-C5 -81°; C2-C3-P6-C7 -172°; C3-P6-N8-C9 105° | 0.000 |
| 2 | C1-C2-C3-O4 -12°; C2-C3-O4-C5 -80°; C2-C3-P6-C7 -180°; C3-P6-N8-C9 -59° | 0.011 |
| 3 | C1-C2-C3-O4 133°; C2-C3-O4-C5 -69°; C2-C3-P6-C7 77°; C3-P6-N8-C9 -41° | 0.023 |
| 4 | C1-C2-C3-O4 -21°; C2-C3-O4-C5 -77°; C2-C3-P6-C7 68°; C3-P6-N8-C9 101° | 0.030 |
| 5 | C1-C2-C3-O4 130°; C2-C3-O4-C5 -71°; C2-C3-P6-C7 -166°; C3-P6-N8-C9 107° | 0.032 |

C=C[C@@](O/C=N\c1ccccc1)(c1cnon1)[C@@H]1C[C@@H](OC)[C@@H]1F

| conformer | shape | energy above the lowest (eV) |
| --- | --- | --- |
| 1 | C1-C2-C3-O4 15°; C2-C3-O4-C5 62°; C3-O4-C5-N6 176°; C5-N6-C7-C8 95°; C2-C3-C13-C14 -143° | 0.000 |
| 2 | C1-C2-C3-O4 20°; C2-C3-O4-C5 64°; C3-O4-C5-N6 170°; C5-N6-C7-C8 -138°; C2-C3-C13-C14 -154° | 0.129 |
| 3 | C1-C2-C3-O4 86°; C2-C3-O4-C5 56°; C3-O4-C5-N6 -178°; C5-N6-C7-C8 94°; C2-C3-C13-C14 -146° | 0.157 |
| 4 | C1-C2-C3-O4 18°; C2-C3-O4-C5 63°; C3-O4-C5-N6 -175°; C5-N6-C7-C8 -71°; C2-C3-C13-C14 -168° | 0.188 |
| 5 | C1-C2-C3-O4 8°; C2-C3-O4-C5 70°; C3-O4-C5-N6 174°; C5-N6-C7-C8 -137°; C2-C3-C13-C14 4° | 0.258 |